## Geometry and vibrations, calculated (isolated molecules, Å, at the energy minimum)

### C#CC[N@@]1C[C@@H]1CC=C, C8H11N

Harmonic vibrations (cm^-1): 52, 67, 107, 134, 165, 278, 322, 333, 349, 441, 459, 610, 637, 652, 672, 778, 824, 888, 923, 932, 936, 962, 1002, 1027, 1086, 1093, 1111, 1130, 1180, 1202, 1266, 1282, 1300, 1308, 1326, 1364, 1443, 1458, 1478, 1484, 1510, 1694, 2165, 3034, 3055, 3083, 3097, 3120, 3137, 3141, 3154, 3214, 3235, 3461
Zero-point energy: 106.0 kcal/mol
Entropy at 298.15 K (vibrations below 60 cm^-1 counted as 60): 407.2 J/(mol K)
Rotational constants (GHz): 2.925, 0.886, 0.804

20
C#CC[N@@]1C[C@@H]1CC=C
N 0.686 -0.713 -0.893
H -2.395 2.905 0.594
H -0.349 -0.314 0.969
H 0.165 2.223 -0.947
C 1.755 -2.023 2.247
H -0.151 -2.537 -0.028
C -0.815 2.058 -0.513
C -0.491 -0.366 -0.106
H 2.579 -1.547 -0.810
H -0.917 -1.964 -1.596
H -2.379 0.630 -0.248
H -0.953 4.012 0.264
C 1.947 -0.919 -0.182
C -1.417 3.043 0.151
C -0.360 -1.717 -0.703
C -1.387 0.687 -0.701
C 1.855 -1.525 1.154
H 2.436 0.051 -0.095
H -1.492 0.474 -1.767
H 1.683 -2.458 3.213

### C#CC[N@@]1C[C@H]1CC=C, C8H11N

Harmonic vibrations (cm^-1): 49, 82, 123, 146, 183, 269, 316, 326, 415, 432, 522, 559, 615, 639, 664, 776, 829, 895, 944, 951, 963, 973, 1000, 1027, 1050, 1068, 1112, 1132, 1158, 1175, 1250, 1282, 1326, 1330, 1346, 1376, 1443, 1458, 1485, 1488, 1518, 1691, 2181, 3003, 3030, 3065, 3089, 3106, 3141, 3145, 3155, 3209, 3240, 3466
Zero-point energy: 106.1 kcal/mol
Entropy at 298.15 K (vibrations below 60 cm^-1 counted as 60): 401.5 J/(mol K)
Rotational constants (GHz): 3.101, 0.971, 0.828

20
C#CC[N@@]1C[C@H]1CC=C
C 0.464 1.390 -1.202
H -1.843 0.243 -0.311
C 1.487 -1.541 -1.720
H -0.216 1.064 -1.981
C 0.614 -1.011 -0.672
H 0.405 1.942 0.927
H 0.701 -1.626 0.223
H 1.149 2.176 -1.485
N 1.014 0.351 -0.333
H -0.723 -0.864 3.487
H 2.827 -2.348 -3.359
H -2.568 -0.185 2.090
C -0.543 -0.318 2.572
H -0.422 -1.084 -1.020
C 2.195 -1.969 -2.595
C -1.555 0.062 1.793
H -2.040 1.726 0.565
C -0.012 1.259 0.196
C -1.419 0.827 0.508
H 0.485 -0.097 2.317

### C=CC/C=C\[C@@H]1C[C@@H]1COC, C10H16O

Harmonic vibrations (cm^-1): 28, 61, 64, 99, 127, 148, 187, 208, 231, 260, 318, 368, 415, 438, 524, 558, 621, 654, 742, 806, 845, 878, 901, 932, 940, 962, 984, 1007, 1016, 1028, 1036, 1075, 1082, 1109, 1122, 1138, 1161, 1180, 1197, 1218, 1227, 1238, 1276, 1289, 1325, 1346, 1367, 1396, 1441, 1451, 1454, 1482, 1483, 1499, 1506, 1510, 1523, 1688, 1706, 2975, 2990, 3010, 3027, 3043, 3075, 3137, 3138, 3138, 3141, 3143, 3153, 3160, 3175, 3230, 3238
Zero-point energy: 149.6 kcal/mol
Entropy at 298.15 K (vibrations below 60 cm^-1 counted as 60): 462.4 J/(mol K)
Rotational constants (GHz): 1.639, 0.614, 0.555

27
C=CC/C=C\[C@@H]1C[C@@H]1COC
H -0.977 0.738 3.925
C 1.190 -0.863 0.314
H -0.620 -1.942 -4.056
H 2.719 0.603 -0.185
H -2.900 0.148 2.593
C 0.725 -1.145 1.534
H 1.547 1.642 -2.042
H -0.894 0.035 -1.095
H -1.626 -1.647 -2.619
C 0.583 -0.185 2.674
C 0.926 1.126 -1.324
C -0.287 0.471 -1.899
H 1.137 0.732 2.469
H -1.607 -0.467 -3.948
C 0.832 1.716 0.055
H 1.258 -1.669 -0.409
O 0.117 -0.540 -2.800
H 0.415 -2.166 1.734
H 1.046 -0.622 3.564
H -0.111 1.601 0.572
C -0.839 0.167 3.013
H -1.818 -0.718 1.367
C 1.644 0.468 -0.171
H -0.909 1.207 -2.423
C -0.996 -1.177 -3.382
H 1.353 2.640 0.255
C -1.909 -0.152 2.285

### N#C/C=C/C(=O)C[N+](=O)[O-], C5H4N2O3

Harmonic vibrations (cm^-1): 22, 28, 69, 98, 131, 175, 276, 366, 424, 452, 527, 541, 590, 690, 783, 849, 894, 961, 988, 994, 1024, 1172, 1221, 1297, 1329, 1347, 1409, 1452, 1614, 1660, 1759, 2277, 3110, 3187, 3193, 3204
Zero-point energy: 57.3 kcal/mol
Entropy at 298.15 K (vibrations below 60 cm^-1 counted as 60): 419.4 J/(mol K)
Rotational constants (GHz): 2.134, 0.750, 0.608

14
N#C/C=C/C(=O)C[N+](=O)[O-]
C -1.638 -0.310 0.817
C 2.772 0.150 -1.527
C 1.374 -0.132 -1.507
C 0.646 -0.062 -0.385
H 1.094 0.218 0.558
N 3.908 0.370 -1.565
O -1.088 1.806 1.539
H 0.904 -0.413 -2.440
O -0.482 0.128 2.784
N -1.031 0.616 1.807
H -2.621 0.072 0.565
O -1.338 -0.762 -1.471
C -0.802 -0.390 -0.454
H -1.698 -1.292 1.279

### N#C/C=C\C(=O)C[N+](=O)[O-], C5H4N2O3

Harmonic vibrations (cm^-1): 39, 68, 79, 113, 172, 227, 246, 410, 422, 472, 500, 601, 636, 701, 772, 785, 877, 930, 976, 995, 1010, 1166, 1224, 1261, 1376, 1408, 1416, 1442, 1630, 1652, 1752, 2276, 3101, 3170, 3193, 3207
Zero-point energy: 57.6 kcal/mol
Entropy at 298.15 K (vibrations below 60 cm^-1 counted as 60): 410.1 J/(mol K)
Rotational constants (GHz): 2.245, 0.888, 0.706

14
N#C/C=C\C(=O)C[N+](=O)[O-]
C 0.676 -1.142 0.946
H -1.315 0.482 -0.445
H 0.608 -3.138 0.311
C -0.378 -1.932 -1.135
C -0.308 0.880 -0.361
H 1.214 -1.410 1.845
C 0.409 0.316 0.855
O 0.508 3.020 -0.637
O -1.401 2.775 0.376
N -0.960 -1.808 -2.129
O 0.774 1.034 1.756
C 0.336 -2.116 0.088
H 0.251 0.687 -1.272
N -0.413 2.353 -0.199

### CC[C@@]1([C@H](/C=N/O)Nc2cncc(C(N)=O)c2)COCC[C@H]1N, C15H23N5O3

Harmonic vibrations (cm^-1): 26, 32, 38, 52, 66, 80, 105, 117, 149, 158, 178, 197, 204, 213, 217, 234, 253, 266, 273, 286, 318, 342, 357, 360, 379, 386, 410, 413, 421, 424, 492, 495, 518, 536, 560, 577, 591, 598, 616, 632, 637, 676, 718, 734, 770, 776, 801, 838, 869, 892, 900, 926, 932, 949, 950, 964, 976, 993, 1001, 1019, 1032, 1054, 1061, 1078, 1100, 1105, 1116, 1140, 1142, 1147, 1162, 1164, 1205, 1221, 1248, 1256, 1269, 1272, 1282, 1315, 1325, 1331, 1344, 1358, 1361, 1369, 1379, 1384, 1389, 1404, 1414, 1425, 1444, 1446, 1456, 1481, 1487, 1496, 1502, 1514, 1516, 1517, 1556, 1619, 1627, 1644, 1660, 1700, 1755, 2995, 2999, 3008, 3024, 3037, 3050, 3069, 3086, 3092, 3098, 3115, 3118, 3125, 3143, 3143, 3176, 3218, 3500, 3538, 3583, 3602, 3736, 3833
Zero-point energy: 243.7 kcal/mol
Entropy at 298.15 K (vibrations below 60 cm^-1 counted as 60): 650.0 J/(mol K)
Rotational constants (GHz): 0.425, 0.161, 0.133

46
CC[C@@]1([C@H](/C=N/O)Nc2cncc(C(N)=O)c2)COCC[C@H]1N
H -0.309 1.278 2.321
C -0.595 -1.043 -1.165
H -3.451 -2.630 2.184
H -3.840 -0.571 -0.273
C 4.197 1.651 -1.505
H 0.661 -2.414 3.605
C -0.722 -2.495 1.939
C -1.865 -1.653 1.356
H -4.272 1.128 -0.378
H -3.210 0.749 1.759
C 2.974 1.668 -2.161
H -1.553 0.396 3.212
H -2.165 1.765 0.782
C 1.870 1.055 -1.570
N -3.082 -1.688 2.169
H -2.892 -1.442 3.132
C -0.761 0.296 2.460
N 4.364 1.084 -0.303
H -1.080 -3.505 2.149
C 2.776 2.293 -3.505
H -1.135 -1.169 -4.072
H 0.935 1.044 -2.110
C -3.432 0.436 -0.338
C 2.028 0.459 -0.321
H -0.392 -2.100 -1.010
N -0.902 -0.602 -2.317
H 5.088 2.072 -1.953
N 1.022 -0.192 0.362
H 3.545 3.686 -4.747
C -0.370 -0.065 -0.041
C -0.192 -1.865 3.214
H -2.152 -2.063 0.387
O -0.993 -1.641 -3.248
H 3.465 0.067 1.237
H -2.880 0.526 -1.271
H 1.187 -0.357 1.343
C -1.387 -0.196 1.146
O 1.827 2.010 -4.213
O 0.267 -0.541 2.975
H 4.342 3.603 -3.226
H -0.962 -1.844 3.994
N 3.734 3.180 -3.901
C 3.310 0.516 0.261
C -2.571 0.754 0.877
H -0.523 0.935 -0.462
H 0.098 -2.575 1.223